Computed vibrations (isolated molecules, harmonic):

Clc1ccc([C@H](Br)CCc2ccco2)cc1, C13H12BrClO:

Vibrational wavenumbers, cm⁻¹: 22, 35, 39, 54, 68, 120, 140, 158, 213, 237, 288, 328, 345, 381, 415, 442, 487, 527, 611, 629, 637, 648, 694, 702, 744, 747, 803, 819, 840, 847, 874, 883, 899, 933, 964, 970, 982, 1020, 1034, 1038, 1089, 1106, 1120, 1125, 1161, 1185, 1193, 1198, 1223, 1245, 1255, 1285, 1309, 1326, 1362, 1367, 1389, 1424, 1444, 1480, 1493, 1531, 1552, 1622, 1645, 1645, 3046, 3062, 3098, 3108, 3121, 3183, 3184, 3212, 3213, 3255, 3267, 3293
Zero-point energy: 136.4 kcal/mol
Entropy at 298.15 K (vibrations below 60 cm^-1 counted as 60): 522.8 J/(mol K)
Rotational constants (GHz): 0.402, 0.245, 0.170

Clc1ccc(CC[C@H](Br)c2ccncc2)cc1, C14H13BrClN:

Vibrational wavenumbers, cm⁻¹: 21, 24, 32, 40, 81, 104, 123, 156, 245, 254, 270, 290, 367, 372, 382, 387, 416, 438, 535, 543, 610, 620, 643, 651, 680, 731, 758, 797, 810, 838, 844, 850, 883, 900, 965, 969, 981, 984, 1004, 1008, 1018, 1036, 1090, 1095, 1111, 1119, 1120, 1163, 1197, 1212, 1217, 1234, 1240, 1261, 1287, 1310, 1324, 1338, 1366, 1373, 1402, 1439, 1447, 1473, 1495, 1531, 1532, 1612, 1620, 1646, 1647, 3025, 3052, 3085, 3104, 3112, 3170, 3172, 3175, 3181, 3191, 3197, 3210, 3212
Zero-point energy: 147.9 kcal/mol
Entropy at 298.15 K (vibrations below 60 cm^-1 counted as 60): 532.4 J/(mol K)
Rotational constants (GHz): 0.509, 0.167, 0.145

F[C@H](Br)CCC1CC1, C6H10BrF:

Vibrational wavenumbers, cm⁻¹: 55, 76, 111, 174, 254, 301, 344, 362, 404, 548, 612, 771, 801, 826, 849, 939, 950, 970, 1050, 1068, 1082, 1084, 1113, 1139, 1146, 1206, 1228, 1237, 1268, 1309, 1344, 1355, 1413, 1434, 1474, 1484, 1495, 1520, 3035, 3039, 3082, 3098, 3139, 3143, 3146, 3148, 3227, 3241
Zero-point energy: 94.5 kcal/mol
Entropy at 298.15 K (vibrations below 60 cm^-1 counted as 60): 396.8 J/(mol K)
Rotational constants (GHz): 2.106, 0.799, 0.674

F[C@H](Br)CCC1CCC1, C7H12BrF:

Vibrational wavenumbers, cm⁻¹: 34, 55, 94, 133, 175, 208, 291, 333, 353, 441, 512, 616, 636, 770, 791, 794, 908, 938, 948, 970, 992, 1025, 1057, 1079, 1119, 1138, 1151, 1203, 1212, 1250, 1259, 1262, 1270, 1282, 1293, 1308, 1334, 1362, 1396, 1419, 1482, 1483, 1491, 1502, 1518, 3021, 3034, 3036, 3049, 3056, 3069, 3072, 3093, 3113, 3116, 3121, 3133
Zero-point energy: 112.6 kcal/mol
Entropy at 298.15 K (vibrations below 60 cm^-1 counted as 60): 421.8 J/(mol K)
Rotational constants (GHz): 2.251, 0.439, 0.400